Calculated bonds broken and formed (isolated molecules, 298.15 K, bond dissociation enthalpies in kJ/mol, ±2 kJ/mol):

CCC1CCN(SC)C(=O)C1 + OO → CSN1CCC(CO)CC1=O + CO
Broken: C-C in CCC1CCN(SC)C(=O)C1 375.3, O-O in OO 209.5
Formed: C-O in CSN1CCC(CO)CC1=O 396.3, C-O in CO 384.1
ΔH = 584.8 - 780.4 = -195.6 kJ/mol